## Bond dissociation enthalpy by substituent (computed, isolated molecules, 298.15 K, ±3 kJ/mol)

substituent: molecule; product; bond dissociation enthalpy (kJ/mol)
acetoxy: CC(=O)OCOC(=O)C(N)c1ccccc1; CC(=O)OCOC(=O)[C](N)c1ccccc1 + [H]; 304.3
nitro: NC(C(=O)OC[N+](=O)[O-])c1ccccc1; N[C](C(=O)OC[N+](=O)[O-])c1ccccc1 + [H]; 305.4
methylsulfonyl: CS(=O)(=O)COC(=O)C(N)c1ccccc1; CS(=O)(=O)COC(=O)[C](N)c1ccccc1 + [H]; 307.0
chloro: NC(C(=O)OCCl)c1ccccc1; N[C](C(=O)OCCl)c1ccccc1 + [H]; 307.3
trifluoromethyl: NC(C(=O)OCC(F)(F)F)c1ccccc1; N[C](C(=O)OCC(F)(F)F)c1ccccc1 + [H]; 307.8
bromo: NC(C(=O)OCBr)c1ccccc1; N[C](C(=O)OCBr)c1ccccc1 + [H]; 308.0
hydroxy: NC(C(=O)OCO)c1ccccc1; N[C](C(=O)OCO)c1ccccc1 + [H]; 308.4
fluoro: NC(C(=O)OCF)c1ccccc1; N[C](C(=O)OCF)c1ccccc1 + [H]; 308.7
formyl: NC(C(=O)OCC=O)c1ccccc1; N[C](C(=O)OCC=O)c1ccccc1 + [H]; 308.7
cyano: N#CCOC(=O)C(N)c1ccccc1; N#CCOC(=O)[C](N)c1ccccc1 + [H]; 308.9
carboxy: NC(C(=O)OCC(=O)O)c1ccccc1; N[C](C(=O)OCC(=O)O)c1ccccc1 + [H]; 308.9
acetamido: CC(=O)NCOC(=O)C(N)c1ccccc1; CC(=O)NCOC(=O)[C](N)c1ccccc1 + [H]; 309.0
mercapto: NC(C(=O)OCS)c1ccccc1; N[C](C(=O)OCS)c1ccccc1 + [H]; 309.3
ethynyl: C#CCOC(=O)C(N)c1ccccc1; C#CCOC(=O)[C](N)c1ccccc1 + [H]; 310.2
methoxy: COCOC(=O)C(N)c1ccccc1; COCOC(=O)[C](N)c1ccccc1 + [H]; 310.3
hydroxymethyl: NC(C(=O)OCCO)c1ccccc1; N[C](C(=O)OCCO)c1ccccc1 + [H]; 310.8
methoxycarbonyl: COC(=O)COC(=O)C(N)c1ccccc1; COC(=O)COC(=O)[C](N)c1ccccc1 + [H]; 310.8
H: COC(=O)C(N)c1ccccc1; COC(=O)[C](N)c1ccccc1 + [H]; 311.6
aminomethyl: NCCOC(=O)C(N)c1ccccc1; NCCOC(=O)[C](N)c1ccccc1 + [H]; 311.6
vinyl: C=CCOC(=O)C(N)c1ccccc1; C=CCOC(=O)[C](N)c1ccccc1 + [H]; 311.8
isopropyl: CC(C)COC(=O)C(N)c1ccccc1; CC(C)COC(=O)[C](N)c1ccccc1 + [H]; 312.1
methyl: CCOC(=O)C(N)c1ccccc1; CCOC(=O)[C](N)c1ccccc1 + [H]; 312.5
cyclopropyl: NC(C(=O)OCC1CC1)c1ccccc1; N[C](C(=O)OCC1CC1)c1ccccc1 + [H]; 312.6
acetyl: CC(=O)COC(=O)C(N)c1ccccc1; CC(=O)COC(=O)[C](N)c1ccccc1 + [H]; 313.4
tert-butyl: CC(C)(C)COC(=O)C(N)c1ccccc1; CC(C)(C)COC(=O)[C](N)c1ccccc1 + [H]; 314.0
ethyl: CCCOC(=O)C(N)c1ccccc1; CCCOC(=O)[C](N)c1ccccc1 + [H]; 314.1
phenyl: NC(C(=O)OCc1ccccc1)c1ccccc1; N[C](C(=O)OCc1ccccc1)c1ccccc1 + [H]; 316.0
carbamoyl: NC(=O)COC(=O)C(N)c1ccccc1; N[C](C(=O)OCC(N)=O)c1ccccc1 + [H]; 317.4
methylthio: CSCOC(=O)C(N)c1ccccc1; CSCOC(=O)[C](N)c1ccccc1 + [H]; 317.8
dimethylamino: CN(C)COC(=O)C(N)c1ccccc1; CN(C)COC(=O)[C](N)c1ccccc1 + [H]; 317.8
amino: NCOC(=O)C(N)c1ccccc1; NCOC(=O)[C](N)c1ccccc1 + [H]; 319.2